# Calculated enthalpies of isomers (gas phase, 298.15 K, from a machine-learned potential, ±0.2 kcal/mol)

## C3H9NOSi2

| isomer | enthalpy above the lowest of these (kcal/mol) |
| --- | --- |
| O=C(C[SiH3])/N=C/[SiH3] | 0.7 |
| O=C(C[SiH3])/N=C\[SiH3] | 0.0 |

## C12H18N4O3S

| isomer | enthalpy above the lowest of these (kcal/mol) |
| --- | --- |
| O=S(=O)(N[C@@H]1C[C@@H]2CNN[C@H]2N1)c1cccc(CO)c1 | 19.8 |
| O=S(=O)(N[C@@H]1C[C@H]2CNN[C@@H]2N1)c1cccc(CO)c1 | 17.6 |
| O=S(=O)(N[C@@H]1C[C@@H]2CNN[C@@H]2N1)c1cccc(CO)c1 | 1.8 |
| O=S(=O)(N[C@@H]1C[C@H]2CNN[C@H]2N1)c1cccc(CO)c1 | 0.0 |

## C10H12O3S

| isomer | enthalpy above the lowest of these (kcal/mol) |
| --- | --- |
| COC(=O)[C@@H](c1ccccc1)[S@@](C)=O | 0.3 |
| COC(=O)[C@@H](c1ccccc1)[S@](C)=O | 0.0 |